# Computed conformers of CCOc1cc(NO)c([Si](C)(C)C)c2c[nH]nc12 (gas phase, atoms numbered as in the SMILES, hydrogens last, ±0.4 kJ/mol)

conformer: shape | relative energy (kJ/mol)
1: C1-C2-O3-C4 -179°; C2-O3-C4-C5 0°; C5-C6-N7-O8 -58°; C6-N7-O8-H26 -106°; C6-C9-Si10-C11 -174° | 0.0
2: C1-C2-O3-C4 -179°; C2-O3-C4-C5 -1°; C5-C6-N7-O8 -48°; C6-N7-O8-H26 128°; C6-C9-Si10-C11 -3° | 1.7
3: C1-C2-O3-C4 61°; C2-O3-C4-C5 -145°; C5-C6-N7-O8 -42°; C6-N7-O8-H26 -111°; C6-C9-Si10-C11 -178° | 7.8
4: C1-C2-O3-C4 -62°; C2-O3-C4-C5 149°; C5-C6-N7-O8 -46°; C6-N7-O8-H26 124°; C6-C9-Si10-C11 -122° | 8.1
5: C1-C2-O3-C4 180°; C2-O3-C4-C5 -180°; C5-C6-N7-O8 -43°; C6-N7-O8-H26 124°; C6-C9-Si10-C11 -123° | 8.8